Relaxed molecules, calculated positions (pm). Atoms in the order of the SMILES, hydrogens last

27
C11H12ClF3
F 341.1 6.3 347.3
C 223.6 -25.3 291.5
F 179.1 -135.7 352.9
F 138.0 73.4 321.5
C 237.2 -45.0 143.1
C 105.3 -83.1 77.9
C 116.2 -96.8 -72.8
Cl 231.0 -229.4 -113.9
C -17.4 -125.8 -140.4
C -112.9 -10.4 -126.0
C -94.2 105.6 -201.3
C -179.1 214.6 -186.4
C -284.6 208.8 -95.7
C -304.5 93.6 -20.6
C -218.9 -15.1 -35.8
H 312.4 -122.1 127.4
H 275.3 48.4 102.0
H 68.6 -177.2 119.3
H 30.4 -6.4 98.6
H 160.4 -6.9 -115.7
H -59.9 -216.4 -96.8
H 1.3 -146.1 -245.9
H -12.9 110.3 -272.7
H -163.5 303.7 -245.6
H -350.8 293.3 -84.1
H -386.4 88.2 49.6
H -234.8 -104.6 22.9

Bonds of each atom but hydrogen, with their lengths:
F1: C2 133.9
C2: F1 133.9, F3 133.9, F4 134.0, C5 150.3
F3: C2 133.9
F4: C2 134.0
C5: C2 150.3, C6 152.0, H16 108.8, H17 108.9
C6: C5 152.0, C7 151.7, H18 109.2, H19 109.2
C7: C6 151.7, Cl8 180.1, C9 152.5, H20 109.0
Cl8: C7 180.1
C9: C7 152.5, C10 150.5, H21 109.2, H22 109.1
C10: C9 150.5, C11 139.6, C15 139.3
C11: C10 139.6, C12 139.0, H23 108.3
C12: C11 139.0, C13 139.2, H24 108.1
C13: C12 139.2, C14 138.9, H25 108.0
C14: C13 138.9, C15 139.2, H26 108.0
C15: C10 139.3, C14 139.2, H27 108.2

Aromatic bonds: C10:C11, C10:C15, C11:C12, C12:C13, C13:C14, C14:C15

SMILES: FC(F)(F)CC[C@@H](Cl)Cc1ccccc1


33
C12H17ClOSSi
C 290.3 -291.5 -0.7
Si 134.2 -196.8 -40.1
C 81.3 -229.1 -216.1
C 159.4 -14.2 -13.4
C -1.5 -261.3 74.4
S -156.3 -170.2 54.7
C -130.7 -41.6 172.9
O -37.8 -38.1 249.9
C -234.1 69.0 162.6
C -178.6 177.5 73.9
C -214.3 184.4 -60.6
C -158.2 279.9 -144.6
C -65.0 368.8 -92.8
Cl 5.4 488.3 -196.3
C -27.4 363.5 40.8
C -84.4 267.6 123.5
H 321.6 -274.2 102.4
H 372.2 -260.5 -65.9
H 276.1 -398.9 -13.9
H -11.5 -176.5 -239.0
H 65.1 -335.6 -234.1
H 157.2 -194.7 -286.6
H 240.5 22.1 -76.9
H 69.7 42.7 -38.7
H 184.7 7.7 90.3
H -24.6 -365.8 53.4
H 26.8 -252.9 179.4
H -327.1 29.8 121.5
H -252.1 106.4 263.3
H -286.1 114.1 -100.7
H -185.9 285.5 -248.8
H 45.5 433.3 78.9
H -54.4 261.5 227.2

Bonds of each atom but hydrogen, with their lengths:
C1: Si2 186.8, H17 109.1, H18 109.2, H19 109.1
Si2: C1 186.8, C3 186.6, C4 186.3, C5 188.9
C3: Si2 186.6, H20 109.1, H21 109.2, H22 109.2
C4: Si2 186.3, H23 109.2, H24 109.2, H25 109.0
C5: Si2 188.9, S6 180.7, H26 109.1, H27 109.1
S6: C5 180.7, C7 176.5
C7: S6 176.5, O8 120.7, C9 151.8
O8: C7 120.7
C9: C7 151.8, C10 150.7, H28 109.0, H29 108.9
C10: C9 150.7, C11 139.3, C16 139.5
C11: C10 139.3, C12 139.0, H30 108.2
C12: C11 139.0, C13 138.8, H31 108.0
C13: C12 138.8, Cl14 173.1, C15 138.9
Cl14: C13 173.1
C15: C13 138.9, C16 138.9, H32 107.9
C16: C10 139.5, C15 138.9, H33 108.1

Double bond: C7=O8
Aromatic bonds: C10:C11, C10:C16, C11:C12, C12:C13, C13:C15, C15:C16

SMILES: C[Si](C)(C)CSC(=O)Cc1ccc(Cl)cc1


16
C6H8O2
C -189.5 -129.4 174.0
C -103.7 -113.1 51.6
O -128.1 -169.0 -52.9
C 17.6 -22.6 67.3
C 79.4 15.5 -62.8
C 112.9 140.5 -96.7
C 174.0 168.2 -227.1
O 208.5 278.4 -263.6
H -260.8 -209.7 159.1
H -127.9 -149.0 261.7
H -243.1 -36.1 192.5
H -9.2 65.2 126.0
H 89.5 -79.1 127.7
H 96.3 -64.8 -133.7
H 97.1 224.9 -30.7
H 187.1 80.1 -292.4

Bonds of each atom but hydrogen, with their lengths:
C1: C2 150.4, H9 108.4, H10 108.9, H11 109.2
C2: C1 150.4, O3 121.0, C4 152.2
O3: C2 121.0
C4: C2 152.2, C5 149.0, H12 109.0, H13 109.6
C5: C4 149.0, C6 133.8, H14 108.4
C6: C5 133.8, C7 146.6, H15 108.3
C7: C6 146.6, O8 121.1, H16 110.4
O8: C7 121.1

Double bonds: C2=O3, C5=C6, C7=O8

SMILES: CC(=O)C/C=C/C=O